**Reaction enthalpies from bond strengths, calculated (gas phase, 298.15 K, bond dissociation enthalpies in kcal/mol, ±0.6 kcal/mol)**

N#CCC1C=CCCC1C(F)F + F (hydrogen fluoride) -> FC(F)F (fluoroform) + N#CCC1C=CCCC1: ΔH 3.4 kcal/mol
  broken: C-C in N#CCC1C=CCCC1C(F)F 94.0, F-H in F (hydrogen fluoride) 136.3
  formed: C-F in FC(F)F (fluoroform) 127.5, C-H in N#CCC1C=CCCC1 99.4

CCc1cccc(SC)c1 + N (ammonia) -> CSN + CCc1ccccc1 (ethylbenzene): ΔH 13.9 kcal/mol
  broken: S-C in CCc1cccc(SC)c1 86.2, N-H in N (ammonia) 107.2
  formed: S-N in CSN 67.1, C-H in CCc1ccccc1 (ethylbenzene) 112.4

C=CC(CC#N)CCC(C)(C)C + Cl (hydrogen chloride) -> C=CC(Cl)CC#N + CCC(C)(C)C: ΔH 8.0 kcal/mol
  broken: C-C in C=CC(CC#N)CCC(C)(C)C 75.6, Cl-H in Cl (hydrogen chloride) 103.0
  formed: C-Cl in C=CC(Cl)CC#N 69.9, C-H in CCC(C)(C)C 100.7